Geometry (calculated, gas phase, Å, at the energy minimum)

37
C13H22OS
O 1.500 2.416 -0.653
H -1.741 1.863 1.426
S 0.439 -1.612 -2.526
H 2.435 -0.368 -3.036
C 1.570 -0.711 -3.601
C -0.514 -1.037 -0.044
H -0.618 4.072 1.037
H -2.534 0.817 0.260
H 0.222 0.310 1.444
H 1.084 0.136 -4.078
H 1.231 -0.096 -0.874
C -0.532 0.846 -1.679
C -1.382 -0.922 2.160
H -1.504 -1.340 -0.414
H -1.296 -3.107 2.130
H 0.029 1.349 -2.464
H 1.166 4.155 1.116
C -0.617 -2.260 2.045
H -1.481 0.513 -2.108
C 1.622 -2.133 0.839
H 0.276 2.912 2.010
C 0.233 -0.392 -1.200
C 0.111 -2.247 0.672
C 0.305 3.495 1.088
H -1.471 2.633 -0.946
H 1.996 -2.971 1.426
H 1.900 -1.216 1.362
H -1.328 -0.489 3.158
C -0.824 1.840 -0.553
H -0.100 -3.161 0.117
H -2.439 -1.066 1.923
C 0.435 2.561 -0.092
C -1.557 1.158 0.613
H 2.127 -2.146 -0.127
H 1.899 -1.406 -4.369
C -0.757 -0.039 1.088
H 0.113 -2.357 2.849
SMILES: CS[C@H]1C[C@H](C(C)=O)C[C@H]2CC[C@H](C)[C@@H]21

37
C13H22OS
H -0.093 -1.805 2.513
H -3.554 -1.334 -0.726
C 0.034 1.664 -0.652
H -0.113 0.404 -2.381
H 0.393 0.414 2.027
H 0.286 5.099 -1.108
H 1.082 -1.490 -1.331
H 1.848 -2.767 0.436
C 0.677 -1.209 -0.353
H 2.038 1.250 -1.283
H 2.080 0.100 2.394
H 1.957 1.977 0.314
C 1.239 -0.230 1.785
O -0.466 3.125 -2.475
H -1.230 -1.494 -1.277
H -1.658 0.922 -1.757
C -0.669 0.581 -1.456
H 0.119 -4.326 1.198
H 1.704 4.118 -0.707
H -1.152 -3.215 0.693
H -0.500 1.802 0.295
C -0.750 -0.725 -0.666
S -1.853 -0.543 0.784
H 0.353 4.166 0.416
C 0.617 4.176 -0.641
C 0.009 2.999 -1.366
H 2.601 -0.487 0.164
C 1.570 -0.139 0.287
C -3.428 -0.462 -0.086
C -0.131 -3.534 0.491
H -0.091 -3.962 -0.512
H 1.606 -2.210 2.668
C 1.478 1.248 -0.342
H -4.206 -0.466 0.674
H -3.519 0.446 -0.677
C 0.844 -2.377 0.631
C 0.877 -1.714 2.027
SMILES: CS[C@H]1C[C@H](C(C)=O)C[C@H]2CC[C@@H](C)[C@H]21

37
C13H22OS
H -0.533 -2.499 0.357
C -0.056 2.278 1.281
C 0.323 3.023 -1.115
H -0.195 0.944 -4.816
H 0.716 2.043 2.013
H -0.808 -1.092 -1.681
H 0.638 2.728 -2.114
H -0.965 1.596 -3.362
C -1.335 1.484 1.578
H -1.498 1.323 2.645
H 1.876 -0.737 -0.275
O 2.464 -2.561 1.476
H 1.417 1.488 -0.117
H 1.373 -2.121 -1.220
H 0.706 -0.180 1.875
C -1.136 0.183 0.804
H -1.331 -0.062 -3.904
H 1.351 -4.251 2.998
H -0.661 -1.128 2.439
C -0.558 0.690 -0.531
C 0.636 -3.853 2.285
H -2.077 -0.349 0.641
C 0.025 -0.452 -1.368
H -2.206 2.012 1.185
H -0.253 -3.489 2.800
C -0.170 -0.743 1.542
H -0.225 3.353 1.336
H -1.394 1.124 -1.090
H -0.696 3.414 -1.170
C 1.005 -1.317 -0.582
H 0.972 3.834 -0.783
S 0.854 0.061 -2.899
C -0.555 0.698 -3.820
H 0.315 -4.649 1.611
C 1.269 -2.755 1.468
C 0.388 1.852 -0.143
C 0.327 -1.888 0.655
SMILES: CS[C@H]1C[C@@H](C(C)=O)C[C@H]2CC[C@H](C)[C@H]21

49
C14H27NO5S2
H 3.246 0.542 -1.140
H -4.759 -1.472 -0.046
H 2.514 0.408 2.895
C 2.428 0.893 -2.988
C -1.944 2.661 0.774
H -2.646 2.445 -0.035
C -1.866 -1.316 -0.208
O 3.253 0.141 0.981
C 0.892 -2.497 3.347
H 2.592 0.506 -3.993
N 3.226 0.109 -2.058
H 0.220 -0.221 2.395
O -1.289 3.887 0.556
H 4.182 0.055 -2.380
H -1.522 0.769 1.661
H 0.746 -0.333 -2.465
H 1.345 -3.461 3.558
H -0.187 -2.605 3.221
H -2.329 -1.145 0.768
C 2.184 0.441 1.850
S -2.861 -2.533 -1.087
C -1.664 0.008 -0.931
H 0.316 1.040 -3.512
H 2.669 1.960 -3.002
H -0.114 -2.286 -0.969
C 0.432 -0.567 0.249
H -2.541 0.649 -0.936
H 1.046 -1.818 4.187
H -5.177 -2.376 -1.509
O -0.535 2.684 -1.838
O 2.378 -2.454 1.490
H -1.409 -0.206 -1.970
O 1.575 2.239 -0.622
C 1.491 -1.895 2.108
C 0.991 -0.522 1.685
H -0.368 -2.587 0.734
C -0.439 -1.821 -0.035
H -0.950 3.867 -0.346
H -2.529 2.798 1.683
H 1.309 -0.608 -0.399
C -4.455 -1.694 -1.068
H 1.883 1.459 1.620
H 3.369 -0.818 0.977
C -0.994 1.482 1.021
C 0.946 0.714 -2.688
C -0.482 0.649 -0.176
S 0.415 1.733 -1.302
H -4.429 -0.779 -1.655
H -0.158 1.871 1.599
SMILES: CS[C@H]1C[C@H]([C@H](CO)C(C)=O)[C@@](CCO)(S(=O)(=O)CCN)C1

49
C14H27NO5S2
H 1.221 3.562 3.374
H 2.224 0.198 0.760
H 1.618 1.299 2.921
C -1.941 -0.298 -1.222
H -1.253 1.275 1.831
O -3.116 0.839 0.495
C 1.782 -0.153 -0.170
H 0.492 -0.161 -2.662
C -0.403 0.868 2.378
C -2.975 -0.212 -0.108
H 2.439 -0.935 -0.548
O 1.002 -1.314 2.511
O -1.385 -1.454 1.846
H 4.136 2.401 -0.737
C 0.791 1.804 2.422
C -0.565 0.224 -0.797
C 1.268 -3.224 0.049
S -0.118 -0.778 1.770
H -0.041 1.518 -2.478
H 1.114 2.055 1.407
H -0.724 -2.590 -0.330
C 1.658 0.955 -1.226
N 0.417 2.969 3.217
C 0.350 0.655 -1.946
S 3.032 1.039 -2.391
C -3.881 -1.385 0.099
H 0.964 -3.207 1.958
H -1.923 0.424 -3.262
H -2.916 2.039 -1.197
H 5.260 1.589 -1.837
H -4.377 -1.631 -0.842
C 0.355 -0.733 0.028
O 0.864 -3.847 1.245
O -2.535 1.933 -2.077
H -1.880 -1.323 -1.587
H -3.537 0.194 -2.596
H -0.269 3.529 2.726
H -0.742 1.125 -0.204
C -2.528 0.553 -2.366
H -0.735 0.653 3.396
H 0.434 -2.113 -1.571
H 1.332 -4.022 -0.690
H -3.283 -2.245 0.399
C 0.276 -2.188 -0.491
H 2.270 -2.798 0.149
C 4.356 1.464 -1.247
H 4.517 0.672 -0.519
H 1.573 1.933 -0.745
H -4.618 -1.160 0.863
SMILES: CS[C@H]1C[C@@H]([C@H](CO)C(C)=O)[C@](CCO)(S(=O)(=O)CCN)C1